**Calculated electron affinities of radicals (gas phase, 298.15 K, machine-learned potential, ±2 kJ/mol)**

| radical | anion | electron affinity (kJ/mol) |
| --- | --- | --- |
| [CH2]C(=O)NC1CC(=O)N(N(C)C)C1 | [CH2-]C(=O)NC1CC(=O)N(N(C)C)C1 | 189.0 |
| CC(=O)[N]C1CC(=O)N(N(C)C)C1 | CC(=O)[N-]C1CC(=O)N(N(C)C)C1 | 301.3 |
| CC(=O)NC1[CH]C(=O)N(N(C)C)C1 | CC(=O)NC1[CH-]C(=O)N(N(C)C)C1 | 210.1 |